**Conformers, computed (isolated molecules, atoms numbered as in the SMILES, hydrogens last, machine-learned potential, ±0.004 eV)**

CN(C)COC(=S)CC1CCC1

conformer: shape | ΔE (eV)
1: C1-N2-C4-O5 65°; N2-C4-O5-C6 177°; C4-O5-C6-S7 1°; O5-C6-C8-C9 86°; C6-C8-C9-C10 -67° | 0.000
2: C1-N2-C4-O5 -65°; N2-C4-O5-C6 175°; C4-O5-C6-S7 0°; O5-C6-C8-C9 68°; C6-C8-C9-C10 171° | 0.009
3: C1-N2-C4-O5 66°; N2-C4-O5-C6 -174°; C4-O5-C6-S7 -1°; O5-C6-C8-C9 -60°; C6-C8-C9-C10 -167° | 0.041
4: C1-N2-C4-O5 65°; N2-C4-O5-C6 177°; C4-O5-C6-S7 1°; O5-C6-C8-C9 94°; C6-C8-C9-C10 -171° | 0.042

N=C(CF)C(N)=O

1: N1-C2-C3-F4 0°; N1-C2-C5-N6 0°; C2-C5-N6-H11 -1° | 0.000
2: N1-C2-C3-F4 134°; N1-C2-C5-N6 -177°; C2-C5-N6-H11 175°; hydrogen bond N1-H···O7 2.21 Å | 0.175
3: N1-C2-C3-F4 -125°; N1-C2-C5-N6 42°; C2-C5-N6-H11 174° | 0.337

C1CC[C@@H]2CC[C@@H]3CCNCC[C@]23CC1

1: differs in other angles | 0.000
2: differs in other angles | 0.035
3: differs in other angles | 0.090
4: differs in other angles | 0.109
5: differs in other angles | 0.151

C1CC[C@@H]2CC[C@H]3CCNCC[C@@]23CC1

1: differs in other angles | 0.000
2: differs in other angles | 0.056
3: differs in other angles | 0.108
4: differs in other angles | 0.133
5: differs in other angles | 0.210

CCOc1cnc(C(C)(C)C#N)nn1

1: C1-C2-O3-C4 -179°; C2-O3-C4-C5 180°; N6-C7-C8-C9 174° | 0.000
2: C1-C2-O3-C4 -80°; C2-O3-C4-C5 179°; N6-C7-C8-C9 60° | 0.019
3: C1-C2-O3-C4 -81°; C2-O3-C4-C5 180°; N6-C7-C8-C9 176° | 0.019
4: C1-C2-O3-C4 180°; C2-O3-C4-C5 179°; N6-C7-C8-C9 11° | 0.051

CC#CCC(=O)/N=C\c1ccccc1

1: C3-C4-C5-O6 124°; C4-C5-N7-C8 97°; N7-C8-C9-C10 18° | 0.000
2: C3-C4-C5-O6 -123°; C4-C5-N7-C8 -97°; N7-C8-C9-C10 -21° | 0.003
3: C3-C4-C5-O6 126°; C4-C5-N7-C8 96°; N7-C8-C9-C10 -160° | 0.006
4: C3-C4-C5-O6 125°; C4-C5-N7-C8 96°; N7-C8-C9-C10 22° | 0.008
5: C3-C4-C5-O6 8°; C4-C5-N7-C8 87°; N7-C8-C9-C10 17° | 0.075